Bond lengths and angles of Cn1nnc(/N=C/c2nnc[nH]2)c1CCCc1cc(N)ccn1, calculated (gas phase, atoms numbered as in the SMILES, hydrogens last)

bond: length (Å)
C1-N2: 1.443
N2:N3: 1.346
N3:N4: 1.298
N4:C5: 1.362
C5-N6: 1.389
N6=C7: 1.281
C7-C8: 1.447
C8:N9: 1.317
N9:N10: 1.373
N10:C11: 1.313
C11:N12: 1.352
C5:C13: 1.383
C13-C14: 1.493
C14-C15: 1.526
C15-C16: 1.529
C16-C17: 1.501
C17:C18: 1.388
C18:C19: 1.396
C19-N20: 1.376
C19:C21: 1.397
C21:C22: 1.381
C22:N23: 1.338
C13:N2: 1.354
N23:C17: 1.343
N12:C8: 1.359

angle: value (degrees)
C1-N2-N3: 119.8
C1-N2-C13: 128.6
N3-N2-C13: 111.6
N2-N3-N4: 107.5
N3-N4-C5: 108.8
N4-C5-N6: 124.9
N4-C5-C13: 109.0
N6-C5-C13: 126.1
C5-N6-C7: 118.6
N6-C7-C8: 118.8
C7-C8-N9: 125.1
C7-C8-N12: 124.2
N9-C8-N12: 110.8
C8-N9-N10: 107.1